## Calculated electron affinities of radicals (isolated molecules, 298.15 K, from a machine-learned potential, ±0.5 kcal/mol)

radical: anion, electron affinity (kcal/mol)
CC(C)C1CCN(C[NH])C(=O)C1: CC(C)C1CCN(C[NH-])C(=O)C1, 31.9
CC(C)C1[CH]C(=O)N(C)CC1: CC(C)C1[CH-]C(=O)N(C)CC1, 33.1
CC(C)C1[CH]C(=O)NCC1: CC(C)C1[CH-]C(=O)NCC1, 33.5
CC(C)C1[CH]C(=O)N(C2CC2)CC1: CC(C)C1[CH-]C(=O)N(C2CC2)CC1, 34.7
CC(C)C1CCN([O])C(=O)C1: CC(C)C1CCN([O-])C(=O)C1, 35.2
CC(C)C1[CH]C(=O)N(N(C)C)CC1: CC(C)C1[CH-]C(=O)N(N(C)C)CC1, 36.2
CC(C)C1[CH]C(=O)N(CN)CC1: CC(C)C1[CH-]C(=O)N(CN)CC1, 37.1
CC(C)C1[CH]C(=O)N(Cc2ccccc2)CC1: CC(C)C1[CH-]C(=O)N(Cc2ccccc2)CC1, 37.5
CC(C)N1CC[C](C#N)CC1=O: CC(C)N1CC[C-](C#N)CC1=O, 37.7
CC(C)C1[CH]C(=O)N(Cl)CC1: CC(C)C1[CH-]C(=O)N(Cl)CC1, 43.4
CC(C)C1[CH]C(=O)N(O)CC1: CC(C)C1[CH-]C(=O)N(O)CC1, 43.7
CC(C)N1CCC(C#N)[CH]C1=O: CC(C)N1CCC(C#N)[CH-]C1=O, 46.7
CC(C)C1[CH]C(=O)N(C=O)CC1: CC(C)C1[CH-]C(=O)N(C=O)CC1, 50.6
CC(C)C1[CH]C(=O)N([N+](=O)[O-])CC1: CC(C)C1[CH-]C(=O)N([N+](=O)[O-])CC1, 53.6
CC(C)C1CC[N]C(=O)C1: CC(C)C1CC[N-]C(=O)C1, 56.0